Computed bonds broken and formed (isolated molecules, 298.15 K, bond dissociation enthalpies in kcal/mol, ±0.5 kcal/mol)

C=CC(O)CCF + F (hydrogen fluoride) -> OC(F)CCF + C=C (ethylene): ΔH 4.5 kcal/mol
  broken: C-C in C=CC(O)CCF 96.4, F-H in F (hydrogen fluoride) 136.3
  formed: C-F in OC(F)CCF 117.7, C-H in C=C (ethylene) 110.5

CC(N)(C#N)CF + C (methane) -> CC(C)(N)CF + C#N (hydrogen cyanide): ΔH 5.9 kcal/mol
  broken: C-C in CC(N)(C#N)CF 109.9, C-H in C (methane) 104.7
  formed: C-C in CC(C)(N)CF 82.4, C-H in C#N (hydrogen cyanide) 126.3

CC(=O)C1CCCCS1 + ClCl (chlorine) -> CC(=O)C1CCCC(Cl)S1 + Cl (hydrogen chloride): ΔH -29.5 kcal/mol
  broken: C-H in CC(=O)C1CCCCS1 94.4, Cl-Cl in ClCl (chlorine) 57.8
  formed: C-Cl in CC(=O)C1CCCC(Cl)S1 78.7, H-Cl in Cl (hydrogen chloride) 103.0

COCN=CCCO + Br (hydrogen bromide) -> COCN=CCBr + CO (methanol): ΔH 10.7 kcal/mol
  broken: C-C in COCN=CCCO 78.6, Br-H in Br (hydrogen bromide) 87.2
  formed: C-Br in COCN=CCBr 59.1, C-H in CO (methanol) 96.0